# Enthalpies of isomers (calculated, isolated molecules, 298.15 K)

## C8H12F3NO (±0.2 kcal/mol)

isomer: ΔH relative to the lowest isomer listed (kcal/mol)
CC(=O)N[C@H]1CCC[C@@H]1C(F)(F)F: 0.0
CC(=O)N[C@H]1CCC[C@H]1C(F)(F)F: 1.9

## C5H6BN3O3 (±0.2 kcal/mol)

OB(O)O/N=C/c1ccnnc1: 0.0
OB(O)O/N=C\c1ccnnc1: 0.8

## C7H15NO2S (±0.5 kcal/mol)

CC(C)(C)COC(=O)NCS: 0.0
CSCOC(=O)NCC(C)C: 4.9
C=CCNS(=O)(=O)CC(C)C: 35.6